Isomers (computed, gas phase, 298.15 K)

C9H18O2Si (±0.2 kcal/mol):

isomer,relative enthalpy (kcal/mol)
C[Si](C)(C)/C=C/C(=O)CCCO,0.0
C[Si](C)(C)/C=C\C(=O)CCCO,0.1

C12H12O4 (±0.7 kcal/mol):

isomer,relative enthalpy (kcal/mol)
CC(=O)Oc1cccc(/C=C/CC(=O)O)c1,14.3
COc1ccc(C(=O)/C=C\[C@@H](O)C=O)cc1,55.1
CC(=O)[C@@H]1COC(=O)[C@H]1Oc1ccccc1,30.6
O=C(O)[C@@H]1C[C@H](Cc2ccccc2)OC1=O,0.0
Cc1ccc(COC(=O)/C=C/C(=O)O)cc1,15.9
COC(=O)C(=O)CC(=O)Cc1ccccc1,29.5
O=CCC(=O)OC(=O)CCc1ccccc1,20.4
CC(=O)OC(=O)CCC(=O)c1ccccc1,8.8
C=C[C@@H](O/C=C\Oc1ccccc1)C(=O)O,61.5
COC(=O)CC(=O)C(=O)Cc1ccccc1,26.0
O=C(O)C[C@@H]1COC(=O)[C@H]1c1ccccc1,1.6
Cc1ccc(C(=O)CC(=O)CC(=O)O)cc1,9.5

C5H4N6S (±0.2 kcal/mol):

isomer,relative enthalpy (kcal/mol)
C(=N\c1cn[nH]n1)/c1ncsn1,0.0
C(=N/c1cn[nH]n1)/c1ncsn1,4.4

C3H4F3NOS (±0.4 kcal/mol):

isomer,relative enthalpy (kcal/mol)
FC(F)(F)OC/N=C/S,3.7
N=C(S)COC(F)(F)F,0.0
O=N[C@@H](CS)C(F)(F)F,45.8

C13H13ClO3 (±0.7 kcal/mol):

isomer,relative enthalpy (kcal/mol)
CO[C@@](O)(Cc1ccco1)c1ccc(Cl)cc1,18.4
C=CCCC(=O)OC(=O)Cc1ccc(Cl)cc1,2.2
C=C(CO/C=C/CC(=O)O)c1ccc(Cl)cc1,20.1
Clc1ccc(COCOCc2ccco2)cc1,34.9
C=CO[C@@H](/C=C/CC(=O)O)c1ccc(Cl)cc1,21.4
C=C(CO/C=C/C(=O)OC)c1ccc(Cl)cc1,27.5
C=C(CO/C=C\OC(C)=O)c1ccc(Cl)cc1,29.9
C=C[C@@H](O/C=C\c1ccc(Cl)cc1)C(=O)OC,33.2
C=CO[C@@H](/C=C/c1ccc(Cl)cc1)C(=O)OC,31.9
CC(=O)C/C(O)=C/C(=O)Cc1ccc(Cl)cc1,0.0
C=C[C@@H](OC(=O)CC(C)=O)c1ccc(Cl)cc1,7.9
CC(=O)CC(=O)/C=C/[C@@H](O)c1ccc(Cl)cc1,16.2

C9H10 (±0.4 kcal/mol):

isomer,relative enthalpy (kcal/mol)
C=Cc1ccc(C)cc1,0.0
C=Cc1cccc(C)c1,0.0
C#CCC#CCC1CC1,92.7
C#CC=C=CC1CCC1,87.7
C#CC=C=CCC1CC1,90.3

C4H6N2O3 (±0.4 kcal/mol):

isomer,relative enthalpy (kcal/mol)
O=[N+]([O-])[C@@H]1C[N@@]1[C@H]1CO1,147.5
O=[N+]([O-])[C@@H]1N[C@H]1[C@@H]1CO1,143.5
COc1oc(O)nc1N,48.5
CON[C@@H](C#N)C(=O)O,73.6
N#CCN(CO)C(=O)O,22.8
C=CNC(=O)NC(=O)O,0.0
N#C[C@@H](NCO)C(=O)O,33.2
C=CN(C(N)=O)C(=O)O,6.2
C=CC/C(=N\O)[N+](=O)[O-],145.7
COc1noc(CO)n1,66.3
O=C1CCCN1[N+](=O)[O-],99.3
C[C@@](O)(C#N)C[N+](=O)[O-],96.9

C9H14O3S (±0.2 kcal/mol):

isomer,relative enthalpy (kcal/mol)
C=CC/C=C\[C@@H](OC=C)S(C)(=O)=O,1.1
C=CC/C=C/[C@@H](OC=C)S(C)(=O)=O,0.0